## Computed conformers of C=CC[C@@H]1CC[C@@H](C(C)C)CC1 (isolated molecules, atoms numbered as in the SMILES, hydrogens last, ±0.4 kJ/mol)

conformer	shape	ΔE (kJ/mol)
1	C1-C2-C3-C4 119°; C2-C3-C4-C5 -64°; C6-C7-C8-C9 -57°; C3 on C4 equatorial; C8 on C7 equatorial	0.0
2	C1-C2-C3-C4 -120°; C2-C3-C4-C5 -173°; C6-C7-C8-C9 -168°; C3 on C4 equatorial; C8 on C7 equatorial	0.2
3	C1-C2-C3-C4 120°; C2-C3-C4-C5 -64°; C6-C7-C8-C9 -168°; C3 on C4 equatorial; C8 on C7 equatorial	0.2
4	C1-C2-C3-C4 -112°; C2-C3-C4-C5 -64°; C6-C7-C8-C9 -57°; C3 on C4 equatorial; C8 on C7 equatorial	2.0
5	C1-C2-C3-C4 -116°; C2-C3-C4-C5 62°; C6-C7-C8-C9 -57°; C3 on C4 equatorial; C8 on C7 equatorial	3.5